Bond dissociation enthalpy by substituent (calculated, gas phase, 298.15 K, from a machine-learned potential, ±2 kJ/mol)

substituent	molecule	product	bond dissociation enthalpy (kJ/mol)
phenyl	CC(=O)CSSCc1ccccc1	CC(=O)CS[S] + [CH2]c1ccccc1	212
chloromethyl	CC(=O)CSSCCCl	CC(=O)CS[S] + [CH2]CCl	251
H	CSSCC(C)=O	[CH3] + CC(=O)CS[S]	252
fluoromethyl	CC(=O)CSSCCF	CC(=O)CS[S] + [CH2]CF	253
difluoromethyl	CC(=O)CSSCC(F)F	CC(=O)CS[S] + [CH2]C(F)F	255
methylsulfonyl	CC(=O)CSSCS(C)(=O)=O	CC(=O)CS[S] + [CH2]S(C)(=O)=O	266

substituent	molecule	product	bond dissociation enthalpy (kJ/mol)
chloro	CS(=O)(=O)CC(=O)OCCl	CS(=O)(=O)[CH]C(=O)OCCl + [H]	418
fluoro	CS(=O)(=O)CC(=O)OCF	CS(=O)(=O)[CH]C(=O)OCF + [H]	418
formyl	CS(=O)(=O)CC(=O)OCC=O	CS(=O)(=O)[CH]C(=O)OCC=O + [H]	418
acetyl	CC(=O)COC(=O)CS(C)(=O)=O	CC(=O)COC(=O)[CH]S(C)(=O)=O + [H]	418
methoxycarbonyl	COC(=O)COC(=O)CS(C)(=O)=O	COC(=O)COC(=O)[CH]S(C)(=O)=O + [H]	418
carboxy	CS(=O)(=O)CC(=O)OCC(=O)O	CS(=O)(=O)[CH]C(=O)OCC(=O)O + [H]	418
H	COC(=O)CS(C)(=O)=O	COC(=O)[CH]S(C)(=O)=O + [H]	418
ethynyl	C#CCOC(=O)CS(C)(=O)=O	C#CCOC(=O)[CH]S(C)(=O)=O + [H]	419
methyl	CCOC(=O)CS(C)(=O)=O	CCOC(=O)[CH]S(C)(=O)=O + [H]	419
mercapto	CS(=O)(=O)CC(=O)OCS	CS(=O)(=O)[CH]C(=O)OCS + [H]	419
hydroxy	CS(=O)(=O)CC(=O)OCO	CS(=O)(=O)[CH]C(=O)OCO + [H]	419
amino	CS(=O)(=O)CC(=O)OCN	CS(=O)(=O)[CH]C(=O)OCN + [H]	419
trifluoromethyl	CS(=O)(=O)CC(=O)OCC(F)(F)F	CS(=O)(=O)[CH]C(=O)OCC(F)(F)F + [H]	419
cyclopropyl	CS(=O)(=O)CC(=O)OCC1CC1	CS(=O)(=O)[CH]C(=O)OCC1CC1 + [H]	419
tert-butyl	CC(C)(C)COC(=O)CS(C)(=O)=O	CC(C)(C)COC(=O)[CH]S(C)(=O)=O + [H]	419
cyano	CS(=O)(=O)CC(=O)OCC#N	CS(=O)(=O)[CH]C(=O)OCC#N + [H]	421
vinyl	C=CCOC(=O)CS(C)(=O)=O	C=CCOC(=O)[CH]S(C)(=O)=O + [H]	421
benzyl	CS(=O)(=O)CC(=O)OCCc1ccccc1	CS(=O)(=O)[CH]C(=O)OCCc1ccccc1 + [H]	421
ethyl	CCCOC(=O)CS(C)(=O)=O	CCCOC(=O)[CH]S(C)(=O)=O + [H]	422
isopropyl	CC(C)COC(=O)CS(C)(=O)=O	CC(C)COC(=O)[CH]S(C)(=O)=O + [H]	422
bromo	CS(=O)(=O)CC(=O)OCBr	CS(=O)(=O)[CH]C(=O)OCBr + [H]	422
nitro	CS(=O)(=O)CC(=O)OC[N+](=O)[O-]	CS(=O)(=O)[CH]C(=O)OC[N+](=O)[O-] + [H]	422
cyanomethyl	CS(=O)(=O)CC(=O)OCCC#N	CS(=O)(=O)[CH]C(=O)OCCC#N + [H]	422
phenyl	CS(=O)(=O)CC(=O)OCc1ccccc1	CS(=O)(=O)[CH]C(=O)OCc1ccccc1 + [H]	422
methoxy	COCOC(=O)CS(C)(=O)=O	COCOC(=O)[CH]S(C)(=O)=O + [H]	423
dimethylamino	CN(C)COC(=O)CS(C)(=O)=O	CN(C)COC(=O)[CH]S(C)(=O)=O + [H]	424
carboxymethyl	CS(=O)(=O)CC(=O)OCCC(=O)O	CS(=O)(=O)[CH]C(=O)OCCC(=O)O + [H]	425
aminomethyl	CS(=O)(=O)CC(=O)OCCN	CS(=O)(=O)[CH]C(=O)OCCN + [H]	425
methylthio	CSCOC(=O)CS(C)(=O)=O	CSCOC(=O)[CH]S(C)(=O)=O + [H]	425
carbamoyl	CS(=O)(=O)CC(=O)OCC(N)=O	CS(=O)(=O)[CH]C(=O)OCC(N)=O + [H]	426
hydroxymethyl	CS(=O)(=O)CC(=O)OCCO	CS(=O)(=O)[CH]C(=O)OCCO + [H]	428
acetoxy	CC(=O)OCOC(=O)CS(C)(=O)=O	CC(=O)OCOC(=O)[CH]S(C)(=O)=O + [H]	428
methylsulfonyl	CS(=O)(=O)COC(=O)CS(C)(=O)=O	CS(=O)(=O)[CH]C(=O)OCS(C)(=O)=O + [H]	429
acetamido	CC(=O)NCOC(=O)CS(C)(=O)=O	CC(=O)NCOC(=O)[CH]S(C)(=O)=O + [H]	431

substituent	molecule	product	bond dissociation enthalpy (kJ/mol)
diazomethyl	CC(C=[N+]=[N-])CC=O	[CH3] + [N-]=[N+]=C[CH]CC=O	270
vinyl	C=CC(C)CC=O	C=C[CH]CC=O + [CH3]	312
phenyl	CC(CC=O)c1ccccc1	[CH3] + O=CC[CH]c1ccccc1	323
ethynyl	C#CC(C)CC=O	C#C[CH]CC=O + [CH3]	328
dimethylamino	CC(CC=O)N(C)C	[CH3] + CN(C)[CH]CC=O	334
formyl	CC(C=O)CC=O	[CH3] + O=C[CH]CC=O	338
methylthio	CSC(C)CC=O	CS[CH]CC=O + [CH3]	343
cyano	CC(C#N)CC=O	[CH3] + N#C[CH]CC=O	345
acetyl	CC(=O)C(C)CC=O	CC(=O)[CH]CC=O + [CH3]	346
amino	CC(N)CC=O	[CH3] + N[CH]CC=O	348
acetamido	CC(=O)NC(C)CC=O	CC(=O)N[CH]CC=O + [CH3]	350
mercapto	CC(S)CC=O	[CH3] + O=CC[CH]S	352
carboxy	CC(CC=O)C(=O)O	[CH3] + O=CC[CH]C(=O)O	352
methoxycarbonyl	COC(=O)C(C)CC=O	COC(=O)[CH]CC=O + [CH3]	353
nitroamino	CC(CC=O)N[N+](=O)[O-]	[CH3] + O=CC[CH]N[N+](=O)[O-]	354
carbamoyl	CC(CC=O)C(N)=O	[CH3] + NC(=O)[CH]CC=O	356
methoxy	COC(C)CC=O	CO[CH]CC=O + [CH3]	359
tert-butyl	CC(CC=O)C(C)(C)C	[CH3] + CC(C)(C)[CH]CC=O	364
cyclopropyl	CC(CC=O)C1CC1	[CH3] + O=CC[CH]C1CC1	364
hydroxy	CC(O)CC=O	[CH3] + O=CC[CH]O	365
isopropyl	CC(C)C(C)CC=O	CC(C)[CH]CC=O + [CH3]	366
phosphono	CC(CC=O)P(=O)(O)O	[CH3] + O=CC[CH]P(=O)(O)O	368
ethyl	CCC(C)CC=O	CC[CH]CC=O + [CH3]	368
methyl	CC(C)CC=O	[CH3] + C[CH]CC=O	370
hydroxymethyl	CC(CO)CC=O	[CH3] + O=CC[CH]CO	370
benzyl	CC(CC=O)Cc1ccccc1	[CH3] + O=CC[CH]Cc1ccccc1	371
nitro	CC(CC=O)[N+](=O)[O-]	[CH3] + O=CC[CH][N+](=O)[O-]	371
chloro	CC(Cl)CC=O	[CH3] + O=CC[CH]Cl	374
H	CCCC=O	[CH3] + [CH2]CC=O	374
aminomethyl	CC(CN)CC=O	[CH3] + NC[CH]CC=O	376
bromo	CC(Br)CC=O	[CH3] + O=CC[CH]Br	377
acetoxy	CC(=O)OC(C)CC=O	CC(=O)O[CH]CC=O + [CH3]	378
methylsulfonyl	CC(CC=O)S(C)(=O)=O	[CH3] + CS(=O)(=O)[CH]CC=O	379
trifluoromethyl	CC(CC=O)C(F)(F)F	[CH3] + O=CC[CH]C(F)(F)F	384
fluoro	CC(F)CC=O	[CH3] + O=CC[CH]F	389